Enthalpies of isomers of C7H10F3O3P, calculated (isolated molecules, 298.15 K, machine-learned potential, ±3 kJ/mol)

isomer: enthalpy above the lowest of these (kJ/mol)
- CP(C)CC(=O)C(=O)COC(F)(F)F: 96
- CP(C)CC(=O)OC(=O)CC(F)(F)F: 0
- CP(C)[C@@H](O)/C=C/C(=O)OC(F)(F)F: 88